# Electron affinities of radicals, calculated (gas phase, 298.15 K, from a machine-learned potential, ±2 kJ/mol)

radical                            anion                               electron affinity (kJ/mol)
CC[N]S(=O)(=O)COC(C)=O             CC[N-]S(=O)(=O)COC(C)=O             315.9
CCNS(=O)(=O)[CH]OC(C)=O            CCNS(=O)(=O)[CH-]OC(C)=O            207.8
[CH2]C(=O)OCS(=O)(=O)NCC           [CH2-]C(=O)OCS(=O)(=O)NCC           258.2
O=S(=O)([N]CC(F)(F)F)c1cccc(CO)c1  O=S(=O)([N-]CC(F)(F)F)c1cccc(CO)c1  354.4
[O]Cc1cccc(S(=O)(=O)NCC(F)(F)F)c1  O=S(=O)(NCC(F)(F)F)c1cccc(C[O-])c1  263.3
[NH]CCOc1cccc(CN)c1                [NH-]CCOc1cccc(CN)c1                106.9
[NH]Cc1cccc(OCCN)c1                [NH-]Cc1cccc(OCCN)c1                111.9
CCC1C[CH]C(=O)C(F)C1               CCC1C[CH-]C(=O)C(F)C1               185.1
CCC1CCC(=O)[C](F)C1                CCC1CCC(=O)[C-](F)C1                156.3
N#Cc1ccc2cc(C([NH])=O)oc2c1        N#Cc1ccc2cc(C([NH-])=O)oc2c1        347.7